Conformers of Brc1ccncc1/N=C/[C@H]1CCCS1 (computed, isolated molecules, atoms numbered as in the SMILES, hydrogens last, machine-learned potential, ±0.4 kJ/mol)

conformer	shape	ΔE (kJ/mol)
1	C6-C7-N8-C9 52°; N8-C9-C10-C11 4°	0.0
2	C6-C7-N8-C9 -99°; N8-C9-C10-C11 6°	3.5
3	C6-C7-N8-C9 -116°; N8-C9-C10-C11 124°	4.2
4	C6-C7-N8-C9 -116°; N8-C9-C10-C11 128°	5.5
5	C6-C7-N8-C9 53°; N8-C9-C10-C11 1°	5.9